Computed dissociation curves (gas phase, molecules kept rigid in the shapes that they have in contact, zero with the same shapes far apart, machine-learned potential, ±0.4 kJ/mol):

**CO[C@@H](C)C#N and c1ccoc1, C···C**

distance (Å): energy (kJ/mol)
- 3.05: -8.9
- 3.25: -17.2
- 3.45: -19.0
- 3.65: -18.0
- 3.85: -15.9
- 4.15: -12.4
- 4.45: -9.5
- 4.95: -6.0
- 5.45: -3.8
- 6.45: -1.7
- 7.45: -1.0
- 9.45: -0.3

**CCC=C=CCl and Clc1ccccc1, Cl···C**

- 3.28: -17.3
- 3.48: -22.2
- 3.68: -23.4
- 3.88: -22.6
- 4.08: -20.9
- 4.38: -17.8
- 4.68: -14.8
- 5.18: -10.9
- 5.68: -8.2
- 6.68: -4.4
- 7.68: -2.2
- 9.68: -0.5

**C[C@@H](O)CCO and N, H···N**

- 1.50: -20.2
- 1.70: -41.3
- 1.90: -46.0
- 2.10: -43.4
- 2.30: -38.0
- 2.60: -29.2
- 2.90: -21.5
- 3.40: -12.7
- 3.90: -7.6
- 4.90: -2.9
- 5.90: -1.3
- 7.90: -0.3

**C[N+](=O)[O-] and BrBr, O···Br**

- 2.40: -5.0
- 2.60: -14.5
- 2.80: -16.7
- 3.00: -15.7
- 3.20: -13.4
- 3.50: -9.9
- 3.80: -6.9
- 4.30: -3.8
- 4.80: -2.1
- 5.80: -0.6
- 6.80: -0.2
- 8.80: 0.0

**OCC1C=C1 and Cl, O···Cl**

- 2.68: -12.1
- 2.88: -30.2
- 3.08: -34.0
- 3.28: -31.9
- 3.48: -27.7
- 3.78: -20.9
- 4.08: -15.3
- 4.58: -9.0
- 5.08: -5.4
- 6.08: -2.1
- 7.08: -1.0
- 9.08: -0.3

**Br and BrBr, Br···Br**

- 2.97: -3.1
- 3.17: -8.3
- 3.37: -9.4
- 3.57: -8.8
- 3.77: -7.5
- 4.07: -5.5
- 4.37: -3.9
- 4.87: -2.2
- 5.37: -1.2
- 6.37: -0.3
- 7.37: -0.1
- 9.37: 0.0